Bonds broken and formed (calculated, isolated molecules, 298.15 K, bond dissociation enthalpies in kcal/mol, machine-learned potential, ±0.5 kcal/mol)

CN(C)C=CCC(=O)O + chlorine (ClCl) -> O=C(O)CCl + CN(C)C=CCl; broken C-C in CN(C)C=CCC(=O)O 97.6, Cl-Cl in chlorine (ClCl) 57.8; formed C-Cl in O=C(O)CCl 75.9, C-Cl in CN(C)C=CCl 94.6; ΔH 155.4 - 170.5 = -15.1 kcal/mol